**Conformers (computed, gas phase, atoms numbered as in the SMILES, hydrogens last, ±0.004 eV)**

NN[C@@H]1O[C@@H](NO)[C@@H]2[C@H](CC[C@@H]2C(N)=O)[C@@H]1N

conformer: shape, ΔE (eV)
1: H18-N1-N2-C3 82°; N1-N2-C3-O4 -68°; O4-C5-N6-O7 60°; C5-N6-O7-H24 105°; C11-C12-C13-N14 123°; N2 on C3 equatorial; N6 on C5 axial; C12 on C8 equatorial; C10 on C9 equatorial; N17 on C16 axial; hydrogen bond O7-H···O15 1.83 Å, 0.000
2: H18-N1-N2-C3 89°; N1-N2-C3-O4 40°; O4-C5-N6-O7 59°; C5-N6-O7-H24 105°; C11-C12-C13-N14 122°; N2 on C3 equatorial; N6 on C5 axial; C12 on C8 equatorial; C10 on C9 equatorial; N17 on C16 axial; hydrogen bond O7-H···O15 1.82 Å, 0.027
3: H18-N1-N2-C3 151°; N1-N2-C3-O4 -79°; O4-C5-N6-O7 63°; C5-N6-O7-H24 105°; C11-C12-C13-N14 127°; N2 on C3 equatorial; N6 on C5 axial; C12 on C8 equatorial; C10 on C9 equatorial; N17 on C16 axial; hydrogen bond O7-H···O15 1.83 Å, 0.149
4: H18-N1-N2-C3 89°; N1-N2-C3-O4 40°; O4-C5-N6-O7 -84°; C5-N6-O7-H24 113°; C11-C12-C13-N14 139°; N2 on C3 equatorial; N6 on C5 axial; C12 on C8 equatorial; C10 on C9 equatorial; N17 on C16 axial; hydrogen bond N6-H···O15 2.01 Å, 0.165
5: H18-N1-N2-C3 -86°; N1-N2-C3-O4 -162°; O4-C5-N6-O7 -145°; C5-N6-O7-H24 -110°; C11-C12-C13-N14 139°; N2 on C3 equatorial; N6 on C5 axial; C12 on C8 equatorial; C10 on C9 equatorial; N17 on C16 axial; hydrogen bond O7-H···O15 1.96 Å, 0.248

NN[C@@H]1O[C@@H](NO)[C@@H]2[C@H](CC[C@@H]2C(N)=O)[C@H]1N

1: H18-N1-N2-C3 -34°; N1-N2-C3-O4 -74°; O4-C5-N6-O7 61°; C5-N6-O7-H24 106°; C11-C12-C13-N14 124°; N2 on C3 equatorial; N6 on C5 axial; C12 on C8 equatorial; C10 on C9 equatorial; N17 on C16 equatorial; hydrogen bond O7-H···O15 1.85 Å, 0.000
2: H18-N1-N2-C3 -76°; N1-N2-C3-O4 58°; O4-C5-N6-O7 -85°; C5-N6-O7-H24 116°; C11-C12-C13-N14 146°; N2 on C3 equatorial; N6 on C5 axial; C12 on C8 equatorial; C10 on C9 equatorial; N17 on C16 equatorial; hydrogen bond N6-H···O15 2.08 Å, 0.054
3: H18-N1-N2-C3 157°; N1-N2-C3-O4 62°; O4-C5-N6-O7 59°; C5-N6-O7-H24 105°; C11-C12-C13-N14 122°; N2 on C3 equatorial; N6 on C5 axial; C12 on C8 equatorial; C10 on C9 equatorial; N17 on C16 equatorial; hydrogen bond O7-H···O15 1.86 Å, 0.086
4: H18-N1-N2-C3 -162°; N1-N2-C3-O4 -66°; O4-C5-N6-O7 -67°; C5-N6-O7-H24 98°; C11-C12-C13-N14 58°; N2 on C3 equatorial; N6 on C5 axial; C12 on C8 equatorial; C10 on C9 equatorial; N17 on C16 equatorial; hydrogen bond N6-H···O15 1.92 Å, 0.142
5: H18-N1-N2-C3 81°; N1-N2-C3-O4 -73°; O4-C5-N6-O7 -50°; C5-N6-O7-H24 39°; C11-C12-C13-N14 127°; N2 on C3 equatorial; N6 on C5 axial; C12 on C8 equatorial; C10 on C9 equatorial; N17 on C16 equatorial; hydrogen bond O7-H···O4 2.14 Å, 0.146

NN[C@@H]1O[C@@H](NO)[C@@H]2[C@H](CC[C@H]2C(N)=O)[C@H]1N

1: H18-N1-N2-C3 -162°; N1-N2-C3-O4 -65°; O4-C5-N6-O7 -70°; C5-N6-O7-H24 99°; C11-C12-C13-N14 -121°; N2 on C3 equatorial; N6 on C5 axial; C12 on C8 equatorial; C10 on C9 equatorial; N17 on C16 equatorial, 0.000
2: H18-N1-N2-C3 87°; N1-N2-C3-O4 51°; O4-C5-N6-O7 -68°; C5-N6-O7-H24 113°; C11-C12-C13-N14 10°; N2 on C3 equatorial; N6 on C5 axial; C12 on C8 equatorial; C10 on C9 equatorial; N17 on C16 equatorial, 0.026
3: H18-N1-N2-C3 -34°; N1-N2-C3-O4 -71°; O4-C5-N6-O7 54°; C5-N6-O7-H24 -47°; C11-C12-C13-N14 -162°; hydrogen bond O7-H···O4 2.11 Å, 0.049
4: H18-N1-N2-C3 84°; N1-N2-C3-O4 -69°; O4-C5-N6-O7 -59°; C5-N6-O7-H24 48°; C11-C12-C13-N14 -165°; hydrogen bond O7-H···O4 2.15 Å, 0.079
5: H18-N1-N2-C3 84°; N1-N2-C3-O4 -70°; O4-C5-N6-O7 55°; C5-N6-O7-H24 -47°; C11-C12-C13-N14 -160°; hydrogen bond O7-H···O4 2.14 Å, 0.096